**Calculated reaction enthalpies from bond strengths (gas phase, 298.15 K, bond dissociation enthalpies in kJ/mol, ±2 kJ/mol)**

Cc1ccc(CN)[nH]1 + Cl (hydrogen chloride) → NCCl + Cc1ccc[nH]1; broken C-C in Cc1ccc(CN)[nH]1 436.9, Cl-H in Cl (hydrogen chloride) 431.1; formed C-Cl in NCCl 342.8, C-H in Cc1ccc[nH]1 500.5; ΔH 868.0 - 843.3 = 24.7 kJ/mol